**Calculated isomers (isolated molecules, 298.15 K)**

**C14H10ClN3OS2 (±0.3 kcal/mol)**

isomer	enthalpy above the lowest of these (kcal/mol)
Clc1nnc(/C=C/[C@H]2SCCc3c2ccc2sncc32)o1	0.0
Clc1nnc(/C=C\[C@H]2SCCc3c2ccc2sncc32)o1	2.1

**C12H21ClO3S (±0.3 kcal/mol)**

isomer	enthalpy above the lowest of these (kcal/mol)
CCOCOC(=O)[C@]1(Cl)CCCCC[C@@H]1SC	0.0
CCOCOC(=O)[C@]1(Cl)CCCCC[C@H]1SC	0.7

**C19H33NO3 (±0.3 kcal/mol)**

isomer	enthalpy above the lowest of these (kcal/mol)
CCO[C@H]1C[C@H]2OCC[C@H](NC(C)=O)C[C@H]2C[C@@H]2CCCC[C@H]21	0.0
CCO[C@H]1C[C@H]2OCC[C@@H](NC(C)=O)C[C@H]2C[C@H]2CCCC[C@H]21	1.4
CCO[C@H]1C[C@H]2OCC[C@H](NC(C)=O)C[C@H]2C[C@H]2CCCC[C@@H]21	3.3

**C13H21NO (±0.2 kcal/mol)**

isomer	enthalpy above the lowest of these (kcal/mol)
C=C[C@H](C[C@@H](C=C)C1CCC1)NC(C)=O	0.0
C=C[C@@H](C[C@@H](C=C)C1CCC1)NC(C)=O	0.0

**C7H8F3NOS (±0.2 kcal/mol)**

isomer	enthalpy above the lowest of these (kcal/mol)
C=C[C@H](S/C=C\C(N)=O)C(F)(F)F	0.0
C=C[C@H](S/C=C/C(N)=O)C(F)(F)F	0.2

**C5H12N2O2Si (±0.5 kcal/mol)**

isomer	enthalpy above the lowest of these (kcal/mol)
C[Si](C)(C)NC(=O)NC=O	0.0
CN(C)/C=N/OC(=O)C[SiH3]	113.2
C[Si](C)(C)/C=N/C[N+](=O)[O-]	125.6

**C8H6F3N3O3S (±0.8 kcal/mol)**

isomer	enthalpy above the lowest of these (kcal/mol)
CC(=O)Nc1nc(C=O)c(S)nc1OC(F)(F)F	0.0
O=[N+]([O-])c1ccc(NC(=S)NOC(F)(F)F)cc1	94.8

**C11H17FO (±0.2 kcal/mol)**

isomer	enthalpy above the lowest of these (kcal/mol)
F[C@]12CCC[C@H]1C[C@@H]1COCC[C@@H]12	0.0
F[C@]12CCC[C@H]1C[C@@H]1COCC[C@H]12	0.6
F[C@]12CCC[C@H]1C[C@H]1COCC[C@H]12	1.3
F[C@]12CCC[C@@H]1C[C@H]1COCC[C@H]12	9.3